A relaxed molecule, calculated positions (bohr). Atoms in the order of the SMILES, hydrogens last

Fc1ccc([C@H]2CCCO2)cc1

Bonds of each atom but hydrogen, with their lengths:
F1: C2 2.540
C2: F1 2.540, C3 2.610, C12 2.615
C3: C2 2.610, C4 2.631, H13 2.042
C4: C3 2.631, C5 2.628, H14 2.040
C5: C4 2.628, C6 2.858, C11 2.638
C6: C5 2.858, C7 2.899, O10 2.695, H15 2.065
C7: C6 2.899, C8 2.880, H16 2.055, H17 2.062
C8: C7 2.880, C9 2.867, H18 2.057, H19 2.060
C9: C8 2.867, O10 2.700, H20 2.067, H21 2.057
O10: C6 2.695, C9 2.700
C11: C5 2.638, C12 2.625, H22 2.047
C12: C2 2.615, C11 2.625, H23 2.041

Angles: F1–C2–C3 119°, F1–C2–C12 119°, C3–C2–C12 122°, C2–C3–C4 119°, C3–C4–C5 121°, C4–C5–C6 122°, C4–C5–C11 119°, C6–C5–C11 119°, C5–C6–C7 112°, C5–C6–O10 111°, C7–C6–O10 106°, C6–C7–C8 102°, C7–C8–C9 101°, C8–C9–O10 106°, C6–O10–C9 110°, C5–C11–C12 121°, C2–C12–C11 118°

23
Fc1ccc([C@H]2CCCO2)cc1
F 0.949 8.272 2.261
C 0.758 5.951 1.247
C -1.563 4.758 1.239
C -1.743 2.354 0.184
C 0.370 1.173 -0.840
C 0.242 -1.462 -1.939
C 1.511 -3.435 -0.235
C -0.703 -4.330 1.374
C -2.803 -4.366 -0.578
O -2.314 -2.271 -2.210
C 2.680 2.446 -0.818
C 2.897 4.843 0.230
H -3.187 5.703 2.038
H -3.541 1.392 0.126
H 1.105 -1.437 -3.815
H 3.065 -2.643 0.852
H 2.228 -4.993 -1.379
H -0.390 -6.166 2.246
H -1.121 -2.956 2.851
H -2.764 -6.116 -1.677
H -4.686 -4.128 0.216
H 4.335 1.557 -1.630
H 4.673 5.849 0.258